**Geometry of CC(C)(C)[C@@H](N)/C=C/[C@H]1[C@@H](C(=O)O)CN[C@@]2(CO)CC[C@@H](F)S[C@@H]12, C17H29FN2O3S (computed, isolated molecules, Å, at the energy minimum)**

53
CC(C)(C)[C@@H](N)/C=C/[C@H]1[C@@H](C(=O)O)CN[C@@]2(CO)CC[C@@H](F)S[C@@H]12
C -0.66 3.87 2.00
H -0.03 -5.20 -3.46
H 1.36 -2.01 -2.25
H 2.41 -0.06 0.11
H -2.64 4.70 1.80
S -1.01 2.47 -0.66
H -0.60 4.24 3.02
H -1.15 1.82 3.59
C -0.50 -1.80 -0.26
C 2.06 1.66 -1.03
H -2.63 2.95 1.95
C -0.23 -0.52 -0.52
H -1.47 1.14 1.26
F -1.78 4.94 -0.52
H 3.33 1.98 1.28
C -1.11 -2.76 -1.24
O 0.63 2.51 4.30
H -3.15 3.51 -0.37
H -0.46 -0.11 -1.49
C 0.37 0.40 0.51
C 0.06 2.51 1.94
H -1.60 -2.17 -2.03
H -1.46 -4.16 -3.53
H -1.31 -5.40 -2.27
N 1.49 2.79 1.75
O 2.57 2.75 -1.06
H -1.78 -4.07 0.18
C 0.83 -2.76 -2.83
O 1.69 1.00 -2.14
C -2.10 3.80 1.52
H -2.68 -4.08 -1.17
C -0.09 1.82 3.31
H 1.61 3.48 1.02
C -0.55 1.58 0.87
H 0.22 -5.00 -0.27
H 1.38 2.91 3.83
C -2.15 3.71 0.01
H 2.33 0.96 2.31
H -0.28 -2.20 0.72
H 1.88 1.60 -2.88
H 1.56 -3.36 -3.37
H -0.13 4.59 1.37
H 0.23 0.78 3.26
H 1.41 -3.69 -0.35
N -2.17 -3.47 -0.53
H 0.45 -0.19 1.43
C -0.05 -3.64 -1.96
H 1.51 -5.05 -1.47
C 2.32 1.63 1.44
C -0.76 -4.66 -2.85
C 1.82 0.85 0.23
H 0.23 -2.23 -3.58
C 0.82 -4.38 -0.95

Rotational constants (GHz): 0.342, 0.124, 0.123